Electron affinities of radicals (calculated, gas phase, 298.15 K, ±0.5 kcal/mol):

radical           anion              electron affinity (kcal/mol)
COC1CC[C](C#N)C1  COC1CC[C-](C#N)C1  28.3
COC1CCC(C[O])C1   COC1CCC(C[O-])C1   46.7
CSC1CCC([NH])C1   CSC1CCC([NH-])C1   24.7